# Computed reaction enthalpies from bond strengths (isolated molecules, 298.15 K, bond dissociation enthalpies in kcal/mol, ±0.6 kcal/mol)

CS(=O)(=O)Cc1ccccc1 + chloromethane (CCl) -> dimethyl sulfone (CS(C)(=O)=O) + chloromethylbenzene (ClCc1ccccc1); broken S-C in CS(=O)(=O)Cc1ccccc1 60.9, C-Cl in chloromethane (CCl) 83.6; formed S-C in dimethyl sulfone (CS(C)(=O)=O) 72.3, C-Cl in chloromethylbenzene (ClCc1ccccc1) 71.6; ΔH 144.5 - 143.9 = 0.6 kcal/mol